Conformers (computed, gas phase, atoms numbered as in the SMILES, hydrogens last, ±0.1 kcal/mol)

COC(=O)NS(=O)(=O)c1ccc(CC(=O)c2nnon2)cc1

conformer,shape,energy above the lowest (kcal/mol)
1,C1-O2-C3-O4 0°; O2-C3-N5-S6 179°; C3-N5-S6-O7 178°; N5-S6-C9-C10 89°; C11-C12-C13-C14 -110°,0.00
2,C1-O2-C3-O4 -1°; O2-C3-N5-S6 -178°; C3-N5-S6-O7 51°; N5-S6-C9-C10 -87°; C11-C12-C13-C14 115°,0.04
3,C1-O2-C3-O4 0°; O2-C3-N5-S6 176°; C3-N5-S6-O7 179°; N5-S6-C9-C10 -93°; C11-C12-C13-C14 -109°,0.10
4,C1-O2-C3-O4 0°; O2-C3-N5-S6 177°; C3-N5-S6-O7 179°; N5-S6-C9-C10 -92°; C11-C12-C13-C14 -97°,1.22

c1ncc(CSc2cnc3ocnc3c2)o1

conformer,shape,energy above the lowest (kcal/mol)
1,C3-C4-C5-S6 107°; C4-C5-S6-C7 -57°; C5-S6-C7-C8 -90°,0.00
2,C3-C4-C5-S6 108°; C4-C5-S6-C7 -58°; C5-S6-C7-C8 92°,0.23
3,C3-C4-C5-S6 -82°; C4-C5-S6-C7 -55°; C5-S6-C7-C8 -90°,0.79
4,C3-C4-C5-S6 94°; C4-C5-S6-C7 62°; C5-S6-C7-C8 -96°,0.86